Bonds broken and formed, computed (gas phase, 298.15 K, bond dissociation enthalpies in kJ/mol, machine-learned potential, ±1.7 kJ/mol)

OOCBr + hydrogen chloride (Cl) → ClCBr + hydrogen peroxide (OO); broken C-O in OOCBr 296, Cl-H in hydrogen chloride (Cl) 431; formed C-Cl in ClCBr 333, O-H in hydrogen peroxide (OO) 364; ΔH 727 - 697 = 30 kJ/mol